**Computed geometry and vibrations (gas phase, Å, at the energy minimum)**

CN(C)CC(=O)/C=C\[Si](C)(C)C, C9H19NOSi

31
C9H19NOSi
H -1.86 2.21 0.57
H 2.20 0.47 3.21
H -4.24 0.32 0.36
H 3.96 -2.21 1.55
Si -2.20 0.39 -1.06
C -0.09 -1.22 0.20
H -4.62 0.92 -1.25
N 2.47 -0.75 1.54
H 2.90 1.31 1.81
H 3.06 0.10 -0.33
C 2.18 0.55 2.12
H 2.72 -1.64 -0.32
C -1.39 -0.96 -0.03
H -4.38 -0.80 -0.99
H -2.53 0.86 -3.46
H -0.90 0.24 -3.16
H 0.23 -2.01 0.86
H -2.33 2.84 -1.00
C -1.94 0.13 -2.89
H 1.18 0.88 1.83
H -2.28 -0.86 -3.19
C -4.03 0.19 -0.70
H -2.08 -1.64 0.47
O 0.79 0.41 -1.28
C 3.77 -1.22 1.97
H 4.58 -0.55 1.65
C 2.41 -0.68 0.09
C -1.70 2.10 -0.50
H -0.66 2.32 -0.73
H 3.79 -1.29 3.05
C 1.00 -0.41 -0.41

Harmonic vibrations (cm^-1): 16, 36, 69, 98, 110, 121, 132, 136, 160, 176, 197, 214, 222, 224, 257, 261, 312, 346, 382, 390, 443, 481, 586, 599, 672, 678, 685, 699, 709, 755, 775, 796, 856, 870, 875, 882, 899, 999, 1023, 1071, 1074, 1122, 1154, 1195, 1204, 1224, 1282, 1283, 1292, 1299, 1313, 1378, 1403, 1446, 1455, 1463, 1466, 1466, 1467, 1475, 1484, 1484, 1492, 1504, 1507, 1518, 1619, 1742, 2948, 2952, 2969, 3022, 3029, 3030, 3050, 3078, 3079, 3101, 3103, 3104, 3105, 3108, 3124, 3127, 3142, 3143, 3171
Zero-point energy: 7.216 eV
Entropy at 298.15 K (vibrations below 60 cm^-1 counted as 60): 540.6 J/(mol K)
Rotational constants (GHz): 1.737, 0.366, 0.359

CN(C)CC(=O)/C=C/c1ccc(F)cc1, C12H14FNO

29
C12H14FNO
H -0.82 -4.34 3.68
C -0.42 1.23 -2.60
H -1.19 2.35 -0.35
C -0.20 -1.88 1.40
C 0.85 -3.02 3.69
H -1.35 3.55 -1.65
O -2.12 -0.35 -2.10
H 1.51 -0.57 1.48
H -0.08 3.72 -0.42
H 0.30 0.73 -3.26
C -0.63 3.00 -1.02
C 1.00 -1.40 1.95
C -0.33 -3.52 3.18
N 0.30 2.22 -1.82
H -1.75 -1.74 -0.12
C -1.06 0.14 -1.76
H 1.62 3.81 -2.08
H 0.44 3.64 -3.39
F 1.37 -3.56 4.80
C -0.31 -0.32 -0.57
H 0.62 0.19 -0.35
C -0.80 -1.31 0.19
H -1.77 -3.32 1.62
C 1.53 -1.96 3.10
H 1.79 2.49 -3.25
H 2.45 -1.60 3.53
C 1.07 3.09 -2.68
H -1.20 1.67 -3.23
C -0.85 -2.94 2.03

Harmonic vibrations (cm^-1): 20, 36, 55, 67, 82, 123, 165, 201, 225, 255, 259, 302, 372, 376, 382, 405, 421, 445, 491, 512, 530, 595, 644, 660, 725, 793, 828, 838, 862, 876, 893, 930, 961, 979, 996, 1025, 1032, 1071, 1075, 1113, 1123, 1154, 1178, 1198, 1208, 1223, 1272, 1298, 1310, 1313, 1320, 1335, 1352, 1382, 1446, 1446, 1465, 1483, 1492, 1505, 1507, 1519, 1551, 1634, 1654, 1665, 1746, 2949, 2954, 2970, 3051, 3077, 3079, 3123, 3127, 3154, 3187, 3193, 3203, 3217, 3218
Zero-point energy: 6.441 eV
Entropy at 298.15 K (vibrations below 60 cm^-1 counted as 60): 511.6 J/(mol K)
Rotational constants (GHz): 1.401, 0.219, 0.197